Deprotonation enthalpies of COP(=O)(OC)c1ccc(C(=O)O)cc1, computed (isolated molecules, 298.15 K, from a machine-learned potential, ±0.6 kcal/mol)

ion formed: atom, deprotonation enthalpy (kcal/mol)
COP(=O)(OC)c1ccc(C(=O)[O-])cc1: O, 333.6